Computed bond dissociation enthalpies (gas phase, 298.15 K, some bonds left out, machine-learned potential, ±2 kJ/mol)

CC(=O)Nc1cccc2cccc(P(C)C)c12:

bond: radicals formed; bond dissociation enthalpy (kJ/mol)
C-P: C[P]c1cccc2cccc(NC(C)=O)c12 + [CH3] (methyl radical); 302
C-P: CC(=O)Nc1cccc2ccc[c]c12 + C[P]C; 336
C-C: [CH3] (methyl radical) + CP(C)c1cccc2cccc(N[C]=O)c12; 372
N-H: CC(=O)[N]c1cccc2cccc(P(C)C)c12 + [H] (hydrogen atom); 383
C-H: [CH2]P(C)c1cccc2cccc(NC(C)=O)c12 + [H] (hydrogen atom); 408
C-H: [CH2]C(=O)Nc1cccc2cccc(P(C)C)c12 + [H] (hydrogen atom); 410
C-N: CC([NH])=O + CP(C)c1cccc2ccc[c]c12; 442
C-H: CC(=O)Nc1cccc2cc[c]c(P(C)C)c12 + [H] (hydrogen atom); 459
C-H: CC(=O)Nc1cccc2c[c]cc(P(C)C)c12 + [H] (hydrogen atom); 471
C-H: CC(=O)Nc1[c]ccc2cccc(P(C)C)c12 + [H] (hydrogen atom); 473
C-H: CC(=O)Nc1c[c]cc2cccc(P(C)C)c12 + [H] (hydrogen atom); 473
C-H: CC(=O)Nc1cccc2[c]ccc(P(C)C)c12 + [H] (hydrogen atom); 474
C-H: CC(=O)Nc1cc[c]c2cccc(P(C)C)c12 + [H] (hydrogen atom); 475

C#Cc1cncc(Cl)c1:

C-Cl: C#Cc1c[c]cnc1 + [Cl] (chlorine atom); 402
C-H: C#Cc1cn[c]c(Cl)c1 + [H] (hydrogen atom); 456
C-H: C#Cc1[c]ncc(Cl)c1 + [H] (hydrogen atom); 457
C-H: C#Cc1[c]c(Cl)cnc1 + [H] (hydrogen atom); 482
C-H: [C]#Cc1cncc(Cl)c1 + [H] (hydrogen atom); 553
C-C: [C]#C + Clc1c[c]cnc1; 583

CC(C)C1COC(Cl)C1:

C-Cl: CC(C)C1C[CH]OC1 + [Cl] (chlorine atom); 351
C-C: C[CH]C (isopropyl radical) + ClC1C[CH]CO1; 362
C-C: [CH3] (methyl radical) + C[CH]C1COC(Cl)C1; 371
C-H: CC(C)C1[CH]OC(Cl)C1 + [H] (hydrogen atom); 402
C-H: CC(C)C1CO[C](Cl)C1 + [H] (hydrogen atom); 403
C-H: CC(C)[C]1COC(Cl)C1 + [H] (hydrogen atom); 407
C-H: C[C](C)C1COC(Cl)C1 + [H] (hydrogen atom); 408
C-H: CC(C)C1[CH]C(Cl)OC1 + [H] (hydrogen atom); 409
C-H: [CH2]C(C)C1COC(Cl)C1 + [H] (hydrogen atom); 428

CCC(Br)CF:

C-Br: CC[CH]CF + [Br] (bromine atom); 299
C-C: [CH3] (methyl radical) + [CH2]C(Br)CF; 371
C-C: [CH2]C (ethyl radical) + FC[CH]Br; 378
C-C: CC[CH]Br + [CH2]F; 381
C-H: C[CH]C(Br)CF + [H] (hydrogen atom); 405
C-H: CCC(Br)[CH]F + [H] (hydrogen atom); 410
C-H: CC[C](Br)CF + [H] (hydrogen atom); 412
C-H: [CH2]CC(Br)CF + [H] (hydrogen atom); 426
C-F: [CH2]C(Br)CC + [F] (fluorine atom); 461

CC(=O)Oc1coc(C)n1:

C-O: C[C]=O (acetyl radical) + Cc1nc([O])co1; 295
C-H: [CH2]c1nc(OC(C)=O)co1 + [H] (hydrogen atom); 376
C-C: [CH3] (methyl radical) + Cc1nc(O[C]=O)co1; 402
C-H: [CH2]C(=O)Oc1coc(C)n1 + [H] (hydrogen atom); 411
C-O: CC([O])=O + Cc1n[c]co1; 445
C-C: CC(=O)Oc1co[c]n1 + [CH3] (methyl radical); 478
C-H: CC(=O)Oc1[c]oc(C)n1 + [H] (hydrogen atom); 514

NC(=O)COC(=O)c1cccc(S)c1:

S-H: NC(=O)COC(=O)c1cccc([S])c1 + [H] (hydrogen atom); 339
C-O: [CH2]C(N)=O + [O]C(=O)c1cccc(S)c1; 355
C-C: N[C]=O + [CH2]OC(=O)c1cccc(S)c1; 357
C-S: NC(=O)COC(=O)c1c[c]ccc1 + [SH] (sulfanyl radical); 368
C-H: NC(=O)[CH]OC(=O)c1cccc(S)c1 + [H] (hydrogen atom); 388
C-O: NC(=O)C[O] + O=[C]c1cccc(S)c1; 410
C-N: [NH2] (amino radical) + O=[C]COC(=O)c1cccc(S)c1; 418
C-C: NC(=O)CO[C]=O + Sc1c[c]ccc1; 451
N-H: [NH]C(=O)COC(=O)c1cccc(S)c1 + [H] (hydrogen atom); 473
C-H: NC(=O)COC(=O)c1cc[c]c(S)c1 + [H] (hydrogen atom); 474
C-H: NC(=O)COC(=O)c1c[c]cc(S)c1 + [H] (hydrogen atom); 474
C-H: NC(=O)COC(=O)c1[c]ccc(S)c1 + [H] (hydrogen atom); 475
C-H: NC(=O)COC(=O)c1[c]c(S)ccc1 + [H] (hydrogen atom); 476

CC(C)c1nc(CO)c[nH]1:

C-C: [CH3] (methyl radical) + C[CH]c1nc(CO)c[nH]1; 319
C-H: CC(C)c1nc([CH]O)c[nH]1 + [H] (hydrogen atom); 348
C-O: [CH2]c1c[nH]c(C(C)C)n1 + [OH] (hydroxyl radical); 349
C-H: C[C](C)c1nc(CO)c[nH]1 + [H] (hydrogen atom); 357
N-H: CC(C)C1=NC(CO)=C[N]1 + [H] (hydrogen atom); 382
C-H: [CH2]C(C)c1nc(CO)c[nH]1 + [H] (hydrogen atom); 425
O-H: CC(C)c1nc(C[O])c[nH]1 + [H] (hydrogen atom); 442
C-C: CC(C)c1n[c]c[nH]1 + [CH2]O; 444
C-C: C[CH]C (isopropyl radical) + OCc1c[nH][c]n1; 451
C-H: CC(C)c1nc(CO)[c][nH]1 + [H] (hydrogen atom); 505

NNc1ccc(B(O)O)[nH]1:

N-N: [NH2] (amino radical) + [NH]c1ccc(B(O)O)[nH]1; 186
N-H: N[N]c1ccc(B(O)O)[nH]1 + [H] (hydrogen atom); 295
N-H: [NH]Nc1ccc(B(O)O)[nH]1 + [H] (hydrogen atom); 340
N-H: NNC1=CC=C(B(O)O)[N]1 + [H] (hydrogen atom); 359
C-N: [NH]N + OB(O)c1cc[c][nH]1; 370
O-H: NNc1ccc(B([O])O)[nH]1 + [H] (hydrogen atom); 460
C-H: NNc1c[c]c(B(O)O)[nH]1 + [H] (hydrogen atom); 493
C-H: NNc1[c]cc(B(O)O)[nH]1 + [H] (hydrogen atom); 500
C-B: NNc1cc[c][nH]1 + O[B]O; 545
B-O: NNc1ccc([B]O)[nH]1 + [OH] (hydroxyl radical); 616